# Enthalpies of isomers, calculated (gas phase, 298.15 K)

## C7H10F2N2 (±0.02 eV)

{"isomer": "CC(C)c1cnc(C(F)F)[nH]1", "delta_h_relative_to_the_lowest_isomer_listed_ev": 0.000}
{"isomer": "N#C[C@](N)(CC1CC1)C(F)F", "delta_h_relative_to_the_lowest_isomer_listed_ev": 1.286}

## C10H6N6O2 (±0.012 eV)

{"isomer": "C=Cc1cnc(/C=C/c2nnon2)c2nonc12", "delta_h_relative_to_the_lowest_isomer_listed_ev": 0.000}
{"isomer": "C=Cc1cnc(/C=C\\c2nnon2)c2nonc12", "delta_h_relative_to_the_lowest_isomer_listed_ev": 0.248}

## C15H24FNO2S2 (±0.013 eV)

{"isomer": "O=S(=O)([C@H]1C[C@@H](F)CN1)[C@]12CCC[C@H]1S[C@@H]1CCCC[C@H]12", "delta_h_relative_to_the_lowest_isomer_listed_ev": 0.000}
{"isomer": "O=S(=O)([C@H]1C[C@@H](F)CN1)[C@]12CCC[C@H]1S[C@H]1CCCC[C@@H]12", "delta_h_relative_to_the_lowest_isomer_listed_ev": 0.091}
{"isomer": "O=S(=O)([C@H]1C[C@H](F)CN1)[C@]12CCC[C@@H]1S[C@H]1CCCC[C@@H]12", "delta_h_relative_to_the_lowest_isomer_listed_ev": 0.678}
{"isomer": "O=S(=O)([C@H]1C[C@H](F)CN1)[C@@]12CCC[C@H]1S[C@H]1CCCC[C@H]12", "delta_h_relative_to_the_lowest_isomer_listed_ev": 0.862}

## C12H16N2O (±0.011 eV)

{"isomer": "c1ncc2c(n1)O[C@H]1CCCC[C@H]1CC2", "delta_h_relative_to_the_lowest_isomer_listed_ev": 0.000}
{"isomer": "c1ncc2c(n1)O[C@H]1CCCC[C@@H]1CC2", "delta_h_relative_to_the_lowest_isomer_listed_ev": 0.157}

## C17H24N2OS2 (±0.014 eV)

{"isomer": "C[C@H]1C[C@H]2SCCC[C@@H]2N[C@@]1(C)C(=O)C/C=N/c1cccs1", "delta_h_relative_to_the_lowest_isomer_listed_ev": 0.000}
{"isomer": "C[C@H]1C[C@H]2SCCC[C@@H]2N[C@@]1(C)C(=O)C/C=N\\c1cccs1", "delta_h_relative_to_the_lowest_isomer_listed_ev": 0.198}
{"isomer": "C[C@H]1C[C@H]2SCCC[C@H]2N[C@]1(C)C(=O)C/C=N/c1cccs1", "delta_h_relative_to_the_lowest_isomer_listed_ev": 0.309}
{"isomer": "C[C@H]1C[C@H]2SCCC[C@H]2N[C@@]1(C)C(=O)C/C=N/c1cccs1", "delta_h_relative_to_the_lowest_isomer_listed_ev": 0.432}

## C8H13O2P (±0.02 eV)

{"isomer": "C=C(/C=C/OC(C)=O)P(C)C", "delta_h_relative_to_the_lowest_isomer_listed_ev": 0.000}
{"isomer": "CP(C)C(=O)C(=O)C1CCC1", "delta_h_relative_to_the_lowest_isomer_listed_ev": 0.444}

## C12H25NSi (±0.01 eV)

{"isomer": "C=C[C@H](N/C=C/[Si](C)(C)C)C(C)(C)C", "delta_h_relative_to_the_lowest_isomer_listed_ev": 0.000}
{"isomer": "C=C[C@H](N/C=C\\[Si](C)(C)C)C(C)(C)C", "delta_h_relative_to_the_lowest_isomer_listed_ev": 0.035}

## C4H4BrClO2 (±0.008 eV)

{"isomer": "O=C1O[C@H](Br)C[C@H]1Cl", "delta_h_relative_to_the_lowest_isomer_listed_ev": 0.000}
{"isomer": "O=C1O[C@H](Br)C[C@@H]1Cl", "delta_h_relative_to_the_lowest_isomer_listed_ev": 0.063}